Calculated isomers of C12H25N (isolated molecules, 298.15 K, ±0.2 kcal/mol)

| isomer | enthalpy above the lowest of these (kcal/mol) |
| --- | --- |
| CN(C)[C@@H]1CCCC[C@H]1C(C)(C)C | 0.0 |
| CN(C)[C@@H]1CCCC[C@@H]1C(C)(C)C | 3.4 |